Calculated electron affinities of radicals (gas phase, 298.15 K, ±0.7 kcal/mol):

radical	anion	electron affinity (kcal/mol)
N#CC([O])(CC1CO1)c1ccc([N+](=O)[O-])cc1	N#CC([O-])(CC1CO1)c1ccc([N+](=O)[O-])cc1	87.0
N#CC([O])(c1ncns1)C1NC1C(=O)Nc1nccnn1	N#CC([O-])(c1ncns1)C1NC1C(=O)Nc1nccnn1	101.6
N#CC(O)(c1ncns1)C1N[C]1C(=O)Nc1nccnn1	N#CC(O)(c1ncns1)C1N[C-]1C(=O)Nc1nccnn1	62.1
N#CC(O)(c1ncns1)C1NC1C(=O)[N]c1nccnn1	N#CC(O)(c1ncns1)C1NC1C(=O)[N-]c1nccnn1	95.4